Relaxed molecules, computed positions (pm). Atoms in no particular order

atom,x (pm),y (pm),z (pm)
C1,-86.7,-75.5,-68.9
H2,-163.5,-87.1,130.7
H3,-218.8,-7.1,-305.2
H4,-213.6,85.8,-12.1
H5,255.5,356.2,347.0
C6,47.7,-315.5,-6.3
C7,174.9,352.9,273.9
H8,-46.3,-296.9,185.3
H9,112.3,84.6,1.2
H10,93.3,293.9,315.4
H11,68.8,387.7,13.5
H12,138.4,454.6,259.4
C13,-387.4,66.1,-203.8
S14,-47.2,186.7,-152.4
C15,121.8,-441.8,27.1
C16,70.5,181.8,-22.4
C17,-34.0,-252.8,87.3
H18,9.2,-92.4,-260.2
H19,259.0,191.5,157.0
H20,124.0,-303.2,-206.6
H21,121.8,-510.7,-57.2
C22,-100.4,-134.3,56.5
H23,225.8,-420.2,51.9
C24,-160.5,51.9,-101.0
H25,-428.5,107.7,-112.8
C26,222.7,293.3,141.7
C27,61.1,-256.1,-132.1
H28,76.9,-492.2,112.5
H29,307.1,351.9,104.4
C30,114.2,292.3,38.6
C31,-4.6,-137.9,-163.0
H32,-454.9,51.2,-286.8
C33,-258.5,34.0,-213.0

Bonds of each atom but hydrogen, with their lengths:
C1: C22 139.2, C24 150.7, C31 139.6
C6: C15 150.2, C17 139.2, C27 139.8
C7: H5 108.9, H10 108.9, H12 109.0, C26 152.7
C13: H25 108.2, H32 108.0, C33 133.2
S14: C16 175.4, C24 183.4
C15: C6 150.2, H21 108.9, H23 109.1, H28 108.9
C16: H9 108.4, S14 175.4, C30 133.6
C17: C6 139.2, H8 108.2, C22 139.3
C22: C1 139.2, H2 108.2, C17 139.3
C24: C1 150.7, H4 109.0, S14 183.4, C33 149.9
C26: C7 152.7, H19 109.2, H29 109.3, C30 149.7
C27: C6 139.8, H20 108.3, C31 138.7
C30: H11 108.6, C16 133.6, C26 149.7
C31: C1 139.6, H18 108.2, C27 138.7
C33: H3 108.5, C13 133.2, C24 149.9

Double bonds: C13=C33, C16=C30
Aromatic bonds: C1:C22, C1:C31, C6:C17, C6:C27, C17:C22, C27:C31

C24 [C@H]: H4, S14, C1 anticlockwise seen from C33
C16=C30 E: S14 and C26 on opposite sides

SMILES: C=C[C@H](S/C=C/CC)c1ccc(C)cc1

Atoms in the order of the SMILES: C13, C33, C24, S14, C16, C30, C26, C7, C1, C31, C27, C6, C15, C17, C22


atom,x (pm),y (pm),z (pm)
O1,-145.4,-166.6,-24.4
H2,-21.5,-300.8,76.5
O3,-35.8,112.0,154.5
H4,43.1,53.7,-145.1
C5,-46.9,-96.9,-21.7
O6,185.1,-88.9,35.2
C7,16.7,277.2,-1.6
C8,-40.0,43.5,-75.2
O9,70.6,-273.5,89.2
H10,-133.0,68.0,-126.6
C11,-20.2,140.5,38.8
C12,83.2,-151.9,38.0
N13,43.8,383.8,-37.8

Bonds of each atom but hydrogen, with their lengths:
O1: C5 120.7
O3: C11 120.2
C5: O1 120.7, C8 150.4, C12 153.3
O6: C12 119.8
C7: C11 147.2, N13 115.8
C8: H4 109.1, C5 150.4, H10 109.0, C11 151.0
O9: H2 96.9, C12 132.5
C11: O3 120.2, C7 147.2, C8 151.0
C12: C5 153.3, O6 119.8, O9 132.5
N13: C7 115.8

Double bonds: O1=C5, O3=C11, O6=C12
Triple bond: C7#N13

SMILES: N#CC(=O)CC(=O)C(=O)O

Atoms in the order of the SMILES: N13, C7, C11, O3, C8, C5, O1, C12, O6, O9


atom,x (pm),y (pm),z (pm)
H1,-35.2,403.6,-251.2
H2,-287.2,165.1,-155.5
C3,-101.2,259.3,-106.1
C4,-30.3,-89.0,139.6
S5,6.2,-252.0,-85.3
H6,158.7,-377.6,107.4
C7,63.8,-129.0,-204.1
H8,160.6,-128.4,47.2
H9,11.6,-60.5,236.3
C10,-175.4,46.9,-15.8
C11,-196.1,157.8,-97.4
H12,-249.7,-31.7,-11.8
H13,15.3,-32.8,-189.0
H14,-147.2,467.5,-131.8
O15,243.1,-152.1,293.3
C16,-123.9,380.0,-192.6
H17,15.5,-348.0,202.5
H18,127.1,128.9,109.7
C19,193.4,-261.0,278.2
H20,90.2,325.0,-34.5
C21,105.2,-299.6,162.5
C22,36.0,136.7,51.6
C23,69.4,-183.4,71.0
H24,37.9,-167.4,-302.5
H25,-206.8,364.0,-261.2
H26,171.8,-118.0,-197.6
C27,-58.7,34.4,59.0
H28,213.4,-342.0,350.6
H29,-122.8,-143.9,157.6
C30,15.1,247.1,-29.9

Bonds of each atom but hydrogen, with their lengths:
C3: C11 139.2, C16 150.2, C30 139.6
C4: H9 109.2, C23 153.5, C27 150.1, H29 109.1
S5: C7 180.4, C23 182.0
C7: S5 180.4, H13 108.8, H24 108.8, H26 108.8
C10: C11 139.2, H12 108.2, C27 139.2
C11: H2 108.3, C3 139.2, C10 139.2
O15: C19 120.7
C16: H1 108.9, C3 150.2, H14 109.1, H25 108.8
C19: O15 120.7, C21 150.5, H28 110.5
C21: H6 109.5, H17 109.5, C19 150.5, C23 152.2
C22: H18 108.3, C27 139.6, C30 138.8
C23: C4 153.5, S5 182.0, H8 109.1, C21 152.2
C27: C4 150.1, C10 139.2, C22 139.6
C30: C3 139.6, H20 108.3, C22 138.8

Double bond: O15=C19
Aromatic bonds: C3:C11, C3:C30, C10:C11, C10:C27, C22:C27, C22:C30

C23 [C@H]: H8, C21, C4 anticlockwise seen from S5

SMILES: CS[C@H](CC=O)Cc1ccc(C)cc1

Atoms in the order of the SMILES: C7, S5, C23, C21, C19, O15, C4, C27, C22, C30, C3, C16, C11, C10


atom,x (pm),y (pm),z (pm)
C1,-172.9,27.0,-101.8
C2,-133.6,155.5,-168.1
H3,-135.3,160.3,-275.9
H4,-195.2,-56.9,-166.1
H5,-160.9,247.3,-118.0
H6,230.2,-32.4,-96.0
C7,242.0,-28.4,12.2
H8,183.3,115.3,168.5
O9,92.4,-220.9,24.8
H10,-359.0,14.3,6.2
C11,151.6,74.3,73.3
H12,224.0,-168.4,176.3
H13,24.4,-195.4,87.7
H14,293.5,-236.3,29.1
C15,34.6,116.4,24.1
C16,-28.0,70.8,-101.5
C17,216.9,-168.8,67.2
H18,-20.4,190.4,81.5
C19,-253.0,29.7,26.4
N20,-165.6,-156.3,189.0
H21,-243.2,125.7,76.8
H22,346.0,-1.7,32.6
H23,35.1,12.5,-166.8
C24,-207.0,-74.3,118.8

Bonds of each atom but hydrogen, with their lengths:
C1: C2 149.8, H4 108.0, C16 151.4, C19 151.2
C2: C1 149.8, H3 107.9, H5 108.1, C16 150.9
C7: H6 108.9, C11 149.8, C17 152.9, H22 109.3
O9: H13 96.1, C17 141.5
C11: C7 149.8, H8 108.4, C15 133.7
C15: C11 133.7, C16 147.6, H18 108.6
C16: C1 151.4, C2 150.9, C15 147.6, H23 107.9
C17: C7 152.9, O9 141.5, H12 109.3, H14 109.0
C19: C1 151.2, H10 109.0, H21 108.9, C24 146.5
N20: C24 115.6
C24: C19 146.5, N20 115.6

Double bond: C11=C15
Triple bond: N20#C24

C15=C11 Z: C16 and C7 on the same side

SMILES: N#CC[C@H]1C[C@H]1/C=C\CCO

Atoms in the order of the SMILES: N20, C24, C19, C1, C2, C16, C15, C11, C7, C17, O9


atom,x (pm),y (pm),z (pm)
C1,-9.3,113.3,-100.5
C2,-33.9,19.2,-199.6
H3,-140.3,-268.3,107.5
H4,-63.2,207.1,-101.5
C5,128.9,-128.7,-96.6
C6,83.2,87.9,0.5
C7,-198.6,83.9,205.4
C8,27.0,136.5,234.8
H9,223.3,-53.7,80.2
N10,-109.5,170.7,233.3
N11,8.7,-201.7,-298.2
C12,103.6,185.7,113.2
C13,152.3,-33.5,1.3
O14,78.4,78.6,327.1
O15,-69.5,-172.4,-387.4
H16,-105.3,36.8,-278.6
H17,67.7,284.6,85.1
H18,180.7,-223.2,-97.6
C19,35.4,-100.6,-195.2
O20,65.9,-309.2,-288.1
C21,-157.1,-167.3,136.1
H22,208.5,191.4,141.3
C23,-174.3,-52.5,169.1
H24,-302.4,115.5,208.6

Bonds of each atom but hydrogen, with their lengths:
C1: C2 138.9, H4 108.2, C6 139.3
C2: C1 138.9, H16 107.9, C19 138.5
C5: C13 138.5, H18 107.8, C19 138.8
C6: C1 139.3, C12 150.6, C13 139.7
C7: N10 127.5, C23 143.2, H24 108.6
C8: N10 140.7, C12 151.9, O14 120.5
N10: C7 127.5, C8 140.7
N11: O15 122.2, C19 146.8, O20 122.2
C12: C6 150.6, C8 151.9, H17 108.9, H22 108.7
C13: C5 138.5, C6 139.7, H9 108.0
O14: C8 120.5
O15: N11 122.2
C19: C2 138.5, C5 138.8, N11 146.8
O20: N11 122.2
C21: H3 106.3, C23 120.7
C23: C7 143.2, C21 120.7

Double bonds: C7=N10, C8=O14, N11=O15
Triple bond: C21#C23
Aromatic bonds: C1:C2, C1:C6, C2:C19, C5:C13, C5:C19, C6:C13

C7=N10 Z: C23 and C8 on the same side

SMILES: C#C/C=N\C(=O)Cc1ccc([N+](=O)[O-])cc1

Atoms in the order of the SMILES: C21, C23, C7, N10, C8, O14, C12, C6, C1, C2, C19, N11, O15, O20, C5, C13


atom,x (pm),y (pm),z (pm)
C1,172.1,-46.8,18.8
H2,110.5,77.6,-145.2
H3,76.0,-203.3,71.4
H4,-178.2,135.8,196.0
O5,-18.6,-195.1,-116.4
O6,-140.3,-23.1,-185.7
C7,-120.0,63.1,139.9
H8,236.3,-101.5,-50.6
H9,-144.3,74.2,-167.3
H10,-53.7,6.4,204.8
S11,-20.3,158.0,25.6
C12,63.6,22.5,-63.2
O13,120.8,-132.0,118.4
H14,233.0,28.2,69.2
C15,-35.7,-75.9,-123.8
H16,-186.2,-2.8,84.1
O17,-114.8,214.7,-76.1

Bonds of each atom but hydrogen, with their lengths:
C1: H8 109.2, C12 152.6, O13 140.8, H14 109.0
O5: C15 120.6
O6: H9 99.1, C15 132.5
C7: H4 108.7, H10 108.7, S11 178.9, H16 108.8
S11: C7 178.9, C12 182.4, O17 150.0
C12: C1 152.6, H2 109.4, S11 182.4, C15 152.4
O13: C1 140.8, H3 96.4
C15: O5 120.6, O6 132.5, C12 152.4
O17: S11 150.0

Double bonds: O5=C15, S11=O17

C12 [C@@H]: H2, C1, C15 clockwise seen from S11

SMILES: C[S@](=O)[C@@H](CO)C(=O)O

Atoms in the order of the SMILES: C7, S11, O17, C12, C1, O13, C15, O5, O6